Calculated isomers (gas phase, 298.15 K):

C10H14N2O (±0.2 kcal/mol):

| isomer | ΔH relative to the lowest isomer listed (kcal/mol) |
| --- | --- |
| C#C[C@H]1C[C@@H](NN)[C@@H]1C#CCCO | 2.6 |
| C#C[C@H]1C[C@H](NN)[C@H]1C#CCCO | 1.8 |
| C#C[C@H]1C[C@@H](NN)[C@H]1C#CCCO | 0.1 |
| C#C[C@H]1C[C@H](NN)[C@@H]1C#CCCO | 0.0 |

C10H9NO (±0.5 kcal/mol):

| isomer | ΔH relative to the lowest isomer listed (kcal/mol) |
| --- | --- |
| C#Cc1cccc(C(=O)CN)c1 | 48.5 |
| C#CCC(=O)c1cccc(N)c1 | 46.3 |
| N#C[C@H](c1ccccc1)[C@@H]1CO1 | 43.3 |
| C#CCNC(=O)c1ccccc1 | 40.9 |
| C=C/C=C(/C=O)c1ccncc1 | 38.6 |
| c1ccc2c([C@H]3CO3)c[nH]c2c1 | 33.3 |
| N#CC[C@H](C=O)c1ccccc1 | 19.0 |
| CC(=O)c1c[nH]c2ccccc12 | 0.0 |